## Reaction energies, calculated (gas phase, 298.15 K, machine-learned potential, ±0.8 kcal/mol)

reaction	type	heat of reaction (kcal/mol)	Gibbs energy of reaction (kcal/mol)	log10 K
Cc1cccc(OCS(C)(=O)=O)c1 + chlorine, ClCl → CS(=O)(=O)COc1cccc(CCl)c1 + hydrogen chloride, Cl	chlorination of a saturated carbon	-26.8	-25.5	18.7